Isomers, calculated (isolated molecules, 298.15 K)

C12H14ClNO2 (±0.03 eV):

isomer	ΔH relative to the lowest isomer listed (eV)
CN(C)[C@@H]1C(=O)OC[C@H]1c1ccc(Cl)cc1	0.949
O=[N+]([O-])c1ccc(C[C@@H](Cl)C2CCC2)cc1	3.808
CN(C)C(=O)CCC(=O)c1ccc(Cl)cc1	0.434
O=[N+]([O-])c1ccc([C@H]2CC[C@@H](Cl)CC2)cc1	2.753
CC(=O)CCC(=O)NCc1ccc(Cl)cc1	0.000
CC(=O)CCOC(=N)Cc1ccc(Cl)cc1	0.783
CN(/C=C/c1ccc(Cl)cc1)CCC(=O)O	0.759
CN(C)CC(=O)/C=C(\O)c1ccc(Cl)cc1	1.131
C=C(C)CC[C@@H](Cl)c1ccc([N+](=O)[O-])cc1	3.581
CN(C)CC(=O)C(=O)Cc1ccc(Cl)cc1	1.547
COC(=O)/C=C/N(C)Cc1ccc(Cl)cc1	1.094
O=[N+]([O-])c1ccc([C@@H](Cl)CC2CCC2)cc1	3.907

C10H11NO4 (±0.03 eV):

isomer	ΔH relative to the lowest isomer listed (eV)
CC(=O)Oc1cccc(NC(=O)CO)c1	0.635
CC(=O)Oc1cccc(C(=O)OCN)c1	0.480
COC(=O)N(C(=O)O)c1ccc(C)cc1	0.000
CC(=O)NCOc1cccc(C(=O)O)c1	0.319
O=C[C@@H](CO)Cc1ccc([N+](=O)[O-])cc1	4.132
C=C[C@@H](OC/C=C/[N+](=O)[O-])c1ccco1	6.290
COC(=O)c1cccc(C(=O)OCN)c1	0.460
COC(=O)CCc1ccc([N+](=O)[O-])cc1	3.476

C7H14N2O3 (±0.02 eV):

isomer	ΔH relative to the lowest isomer listed (eV)
NN[C@@]1(O)CCCC[C@@H]1C(=O)O	0.000
CO/C(CC(C)C)=N/C[N+](=O)[O-]	3.218
COC(=O)CNC(=O)CN(C)C	0.043

C4H7FO2S2 (±0.018 eV):

isomer	ΔH relative to the lowest isomer listed (eV)
CC(=O)OCSSCF	0.000
COC(=O)CSSCF	0.151

C11H11ClO3 (±0.011 eV):

isomer	ΔH relative to the lowest isomer listed (eV)
O=C(/C=C/CCl)OCOc1ccccc1	0.000
O=C(/C=C\CCl)OCOc1ccccc1	0.044

C8H14O2 (±0.02 eV):

isomer	ΔH relative to the lowest isomer listed (eV)
C=CCO[C@@H](C=C)COC	3.045
C=CCCC(=O)CCCO	1.456
OC[C@@H]1CC[C@H]([C@H]2CO2)C1	1.980
C=C(C)C[C@@H](C=O)COC	2.027
CCCC(=O)/C=C(\O)CC	0.502
O=C(O)C1CCCCCC1	0.000